Bonds broken and formed, computed (gas phase, 298.15 K, bond dissociation enthalpies in kJ/mol, machine-learned potential, ±2 kJ/mol)

CSCN=CC[N+](=O)[O-] + [H][H] → CS + CN=CC[N+](=O)[O-]
Broken: S-C in CSCN=CC[N+](=O)[O-] 253.7, H-H in [H][H] 435.4
Formed: S-H in CS 360.3, C-H in CN=CC[N+](=O)[O-] 371.3
ΔH = 689.1 - 731.6 = -42.5 kJ/mol

ClCC=NCC1CC1 + S → SCCl + C=NCC1CC1
Broken: C-C in ClCC=NCC1CC1 366.2, S-H in S 380.5
Formed: C-S in SCCl 297.5, C-H in C=NCC1CC1 405.3
ΔH = 746.7 - 702.8 = 43.9 kJ/mol